Computed conformers of Fc1cscc1C1CC1 (gas phase, atoms numbered as in the SMILES, hydrogens last, machine-learned potential, ±0.1 kcal/mol)

conformer,shape,relative energy (kcal/mol)
1,C5-C6-C7-C8 16°,0.00
2,C5-C6-C7-C8 145°,0.08